Isomers (computed, gas phase, 298.15 K):

**C10H19N3O4 (±1.1 kJ/mol)**

isomer,ΔH relative to the lowest isomer listed (kJ/mol)
CN[C@H]1CO[C@]2(N(O)/C=N/OC)COCC[C@H]12,0
CN[C@H]1CO[C@]2(N(O)/C=N\OC)COCC[C@H]12,5
CN[C@H]1CO[C@]2(N(O)/C=N/OC)COCC[C@@H]12,37
CN[C@H]1CO[C@]2(N(O)/C=N\OC)COCC[C@@H]12,48

**C12H20N4S (±1.1 kJ/mol)**

isomer,ΔH relative to the lowest isomer listed (kJ/mol)
CC[C@H](Nc1ccsn1)[C@@]12CCN[C@@H]1NCC2,0
CC[C@H](Nc1ccsn1)[C@@]12CCN[C@H]1NCC2,59

**C11H13ClO (±1 kJ/mol)**

isomer,ΔH relative to the lowest isomer listed (kJ/mol)
O[C@H](/C=C/CCl)Cc1ccccc1,0
O[C@H](/C=C\CCl)Cc1ccccc1,2

**C6H9N (±0.7 kJ/mol)**

isomer,ΔH relative to the lowest isomer listed (kJ/mol)
CCC/C=C\C#N,0
CCC/C=C/C#N,2

**C11H21N3OS2 (±1.1 kJ/mol)**

isomer,ΔH relative to the lowest isomer listed (kJ/mol)
N[C@H]1CC[C@H](NC(=O)N[C@@H]2CCC[C@@H]2S)CS1,0
N[C@H]1CC[C@H](NC(=O)N[C@H]2CCC[C@H]2S)CS1,0
N[C@H]1CC[C@H](NC(=O)N[C@@H]2CCC[C@H]2S)CS1,4
N[C@H]1CC[C@H](NC(=O)N[C@H]2CCC[C@@H]2S)CS1,9

**C11H8FNO2 (±3 kJ/mol)**

isomer,ΔH relative to the lowest isomer listed (kJ/mol)
N#Cc1ccc([C@H](O)/C=C/C(=O)F)cc1,0
N#Cc1ccc(C(=O)CC(=O)CF)cc1,10
N#Cc1ccc(CC(=O)C(=O)CF)cc1,34
CC(=O)c1cc(-c2ccc(F)cc2)no1,86
C#C/C=N\OC(=O)Cc1ccc(F)cc1,283

**C8H10OS (±0.8 kJ/mol)**

isomer,ΔH relative to the lowest isomer listed (kJ/mol)
CC/C(O)=C/c1cccs1,0
CC/C(O)=C\c1cccs1,10

**C4H10O3Si (±1.5 kJ/mol)**

isomer,ΔH relative to the lowest isomer listed (kJ/mol)
O=C(CCO)OC[SiH3],0
O=C(O)CCOC[SiH3],5